Proton affinities (calculated, isolated molecules, 298.15 K, ±0.6 kcal/mol)

**C#CC(N)C(=O)OCCl**

ion formed: atom; proton affinity (kcal/mol)
- C#CC([NH3+])C(=O)OCCl: N; 212.2

**C#CCOC(=O)C(O)Cl**

- C#CCOC(=[OH+])C(O)Cl: O; 191.5
- C#CC[OH+]C(=O)C(O)Cl: O; 173.2

**CC(=O)Nc1nc(Br)co1**

- CC(=O)Nc1[nH+]c(Br)co1: N; 219.4
- CC(=[OH+])Nc1nc(Br)co1: O; 211.2

**CSCC=Cc1cccc(S)c1**

- C[SH+]CC=Cc1cccc(S)c1: S; 203.3
- CSCC=Cc1cccc([SH2+])c1: S; 190.6

**CP(C)Cc1cccc(B(O)O)c1**

- C[PH+](C)Cc1cccc(B(O)O)c1: P; 232.5
- CP(C)Cc1cccc(B(O)[OH2+])c1: O; 187.6

**C=Cc1ncc(-c2ccccc2)cn1**

- C=Cc1ncc(-c2ccccc2)c[nH+]1: N; 222.4

**CC(=O)Nc1cc(OC(C)=O)oc1N(C)C**

- CC(=O)Nc1cc(OC(C)=O)oc1[NH+](C)C: N; 236.1
- CC(=O)Oc1cc(NC(C)=[OH+])c(N(C)C)o1: O; 218.7
- CC(=O)Nc1cc(OC(C)=[OH+])oc1N(C)C: O; 200.6

**CCCNS(=O)(=O)c1cccc(C(=O)O)c1**

- CCCNS(=O)(=[OH+])c1cccc(C(=O)O)c1: O; 197.8
- CCCNS(=O)(=O)c1cccc(C(O)=[OH+])c1: O; 194.3

**CS(=O)(=O)c1ccc([N+](=O)[O-])cn1**

- CS(=O)(=O)c1ccc([N+](=O)[O-])c[nH+]1: N; 203.1
- CS(=O)(=[OH+])c1ccc([N+](=O)[O-])cn1: O; 191.2